## Conformers of CC#CCC(=O)[C@H](O)[SiH3], calculated (gas phase, atoms numbered as in the SMILES, hydrogens last, machine-learned potential, ±0.4 kJ/mol)

conformer: shape, relative energy (kJ/mol)
1: C3-C4-C5-O6 -151°; C4-C5-C7-O8 -176°; C5-C7-O8-H16 -4°; hydrogen bond O8-H···O6 2.00 Å, 0.00
2: C3-C4-C5-O6 -153°; C4-C5-C7-O8 -175°; C5-C7-O8-H16 -6°; hydrogen bond O8-H···O6 2.01 Å, 0.01
3: C3-C4-C5-O6 91°; C4-C5-C7-O8 -178°; C5-C7-O8-H16 1°; hydrogen bond O8-H···O6 1.99 Å, 3.69
4: C3-C4-C5-O6 90°; C4-C5-C7-O8 -179°; C5-C7-O8-H16 1°; hydrogen bond O8-H···O6 1.99 Å, 3.74
5: C3-C4-C5-O6 29°; C4-C5-C7-O8 -167°; C5-C7-O8-H16 -7°; hydrogen bond O8-H···O6 2.01 Å, 7.88